Calculated enthalpies of homolysis of C=CCN=CCOC(C)=O (isolated molecules, 298.15 K, ±0.5 kcal/mol):

{"bond": "C-C", "radicals_formed": "[CH]=C + [CH2]N=CCOC(C)=O", "enthalpy_of_homolysis_kcal_per_mol": 89.1}
{"bond": "C-N", "radicals_formed": "[CH2]C=C + CC(=O)OCC=[N]", "enthalpy_of_homolysis_kcal_per_mol": 61.7}
{"bond": "C-C", "radicals_formed": "[CH]=NCC=C + [CH2]OC(C)=O", "enthalpy_of_homolysis_kcal_per_mol": 89.0}
{"bond": "C-O", "radicals_formed": "[CH2]C=NCC=C + CC([O])=O", "enthalpy_of_homolysis_kcal_per_mol": 77.0}
{"bond": "C-O", "radicals_formed": "C=CCN=CC[O] + C[C]=O", "enthalpy_of_homolysis_kcal_per_mol": 100.5}
{"bond": "C-C", "radicals_formed": "C=CCN=CCO[C]=O + [CH3]", "enthalpy_of_homolysis_kcal_per_mol": 95.8}
{"bond": "C-H", "radicals_formed": "[CH]=CCN=CCOC(C)=O + [H]", "enthalpy_of_homolysis_kcal_per_mol": 111.4}
{"bond": "C-H", "radicals_formed": "C=[C]CN=CCOC(C)=O + [H]", "enthalpy_of_homolysis_kcal_per_mol": 108.8}
{"bond": "C-H", "radicals_formed": "C=C[CH]N=CCOC(C)=O + [H]", "enthalpy_of_homolysis_kcal_per_mol": 81.2}
{"bond": "C-H", "radicals_formed": "C=CCN=[C]COC(C)=O + [H]", "enthalpy_of_homolysis_kcal_per_mol": 96.8}
{"bond": "C-H", "radicals_formed": "C=CCN=C[CH]OC(C)=O + [H]", "enthalpy_of_homolysis_kcal_per_mol": 87.1}
{"bond": "C-H", "radicals_formed": "[CH2]C(=O)OCC=NCC=C + [H]", "enthalpy_of_homolysis_kcal_per_mol": 99.5}